Calculated bond strengths (gas phase, 298.15 K, some bonds left out, ±2 kJ/mol)

**O=[N+]([O-])C1CCCC([N+](=O)[O-])O1**

| bond | radicals formed | bond dissociation enthalpy (kJ/mol) |
| --- | --- | --- |
| C-N | O=[N+][O-] + O=[N+]([O-])C1CCC[CH]O1 | 240 |
| C-H | O=[N+]([O-])C1C[CH]CC([N+](=O)[O-])O1 + [H] (hydrogen atom) | 408 |

**CSC=CCS(C)=O**

| bond | radicals formed | bond dissociation enthalpy (kJ/mol) |
| --- | --- | --- |
| C-S | [CH2]C=CSC + C[S]=O | 159 |
| C-S | CSC=CC[S]=O + [CH3] (methyl radical) | 232 |
| C-S | [CH3] (methyl radical) + CS(=O)CC=C[S] | 280 |
| C-H | CSC=C[CH]S(C)=O + [H] (hydrogen atom) | 355 |
| C-S | C[S] + [CH]=CCS(C)=O | 361 |
| C-H | [CH2]SC=CCS(C)=O + [H] (hydrogen atom) | 395 |
| C-H | [CH2]S(=O)CC=CSC + [H] (hydrogen atom) | 424 |
| C-C | [CH]=CSC + [CH2]S(C)=O | 431 |
| C-H | CS[C]=CCS(C)=O + [H] (hydrogen atom) | 435 |
| C-H | CSC=[C]CS(C)=O + [H] (hydrogen atom) | 458 |

**CN(C)c1ccc(C2CC2)cc1**

| bond | radicals formed | bond dissociation enthalpy (kJ/mol) |
| --- | --- | --- |
| C-N | [CH3] (methyl radical) + C[N]c1ccc(C2CC2)cc1 | 285 |
| C-H | [CH2]N(C)c1ccc(C2CC2)cc1 + [H] (hydrogen atom) | 376 |
| C-N | C[N]C + [c]1ccc(C2CC2)cc1 | 394 |
| C-H | CN(C)c1ccc([C]2CC2)cc1 + [H] (hydrogen atom) | 404 |
| C-H | CN(C)c1ccc(C2[CH]C2)cc1 + [H] (hydrogen atom) | 455 |
| C-H | CN(C)c1[c]cc(C2CC2)cc1 + [H] (hydrogen atom) | 464 |
| C-H | CN(C)c1c[c]c(C2CC2)cc1 + [H] (hydrogen atom) | 467 |
| C-C | CN(C)c1cc[c]cc1 + [CH]1CC1 | 473 |

**ClCCCCCCl**

| bond | radicals formed | bond dissociation enthalpy (kJ/mol) |
| --- | --- | --- |
| C-Cl | [Cl] (chlorine atom) + [CH2]CCCCCl | 355 |
| C-C | [CH2]Cl + [CH2]CCCCl | 369 |
| C-C | [CH2]CCl + [CH2]CCCl | 373 |
| C-H | Cl[CH]CCCCCl + [H] (hydrogen atom) | 406 |
| C-H | ClC[CH]CCCCl + [H] (hydrogen atom) | 409 |
| C-H | ClCC[CH]CCCl + [H] (hydrogen atom) | 415 |

**C=COC(=O)C[SiH3]**

| bond | radicals formed | bond dissociation enthalpy (kJ/mol) |
| --- | --- | --- |
| C-O | C=C[O] + O=[C]C[SiH3] | 317 |
| C-Si | [CH2]C(=O)OC=C + [SiH3] | 350 |
| Si-H | C=COC(=O)C[SiH2] + [H] (hydrogen atom) | 387 |
| C-C | C=CO[C]=O + [CH2][SiH3] | 387 |
| C-H | C=COC(=O)[CH][SiH3] + [H] (hydrogen atom) | 402 |
| C-O | [CH]=C (vinyl radical) + [O]C(=O)C[SiH3] | 420 |
| C-H | C=[C]OC(=O)C[SiH3] + [H] (hydrogen atom) | 473 |
| C-H | [CH]=COC(=O)C[SiH3] + [H] (hydrogen atom) | 477 |

**CN(C)C1=CC(=O)OC1=O**

| bond | radicals formed | bond dissociation enthalpy (kJ/mol) |
| --- | --- | --- |
| C-N | [CH3] (methyl radical) + C[N]C1=CC(=O)OC1=O | 325 |
| C-H | [CH2]N(C)C1=CC(=O)OC1=O + [H] (hydrogen atom) | 379 |
| C-N | C[N]C + O=C1[C]=CC(=O)O1 | 462 |
| C-H | CN(C)C1=[C]C(=O)OC1=O + [H] (hydrogen atom) | 502 |

**C#Cc1nccc(CCO)n1**

| bond | radicals formed | bond dissociation enthalpy (kJ/mol) |
| --- | --- | --- |
| C-C | C#Cc1nccc([CH2])n1 + [CH2]O | 332 |
| C-H | C#Cc1nccc([CH]CO)n1 + [H] (hydrogen atom) | 379 |
| C-H | C#Cc1nccc(C[CH]O)n1 + [H] (hydrogen atom) | 393 |
| C-O | C#Cc1nccc(C[CH2])n1 + [OH] (hydroxyl radical) | 406 |
| C-C | C#Cc1n[c]ccn1 + [CH2]CO | 429 |
| C-H | C#Cc1n[c]cc(CCO)n1 + [H] (hydrogen atom) | 448 |
| O-H | C#Cc1nccc(CC[O])n1 + [H] (hydrogen atom) | 449 |
| C-H | C#Cc1nc[c]c(CCO)n1 + [H] (hydrogen atom) | 480 |
| C-C | [C]#C + OCCc1ccn[c]n1 | 557 |
| C-H | [C]#Cc1nccc(CCO)n1 + [H] (hydrogen atom) | 561 |

**Cc1ncccc1N**

| bond | radicals formed | bond dissociation enthalpy (kJ/mol) |
| --- | --- | --- |
| C-H | [CH2]c1ncccc1N + [H] (hydrogen atom) | 378 |
| N-H | Cc1ncccc1[NH] + [H] (hydrogen atom) | 380 |
| C-C | [CH3] (methyl radical) + Nc1[c]nccc1 | 415 |
| C-N | Cc1[c]cccn1 + [NH2] (amino radical) | 436 |
| C-H | Cc1n[c]ccc1N + [H] (hydrogen atom) | 453 |
| C-H | Cc1ncc[c]c1N + [H] (hydrogen atom) | 470 |
| C-H | Cc1nc[c]cc1N + [H] (hydrogen atom) | 473 |